Geometry (calculated, isolated molecules, Å, at the energy minimum)

21
C7H12O2
C -1.2948 1.2498 -0.3574
H 2.5010 0.2109 1.0022
H -0.3794 -0.7882 1.0373
C 1.0343 -1.6229 -0.3576
C 0.1563 0.8250 -0.3631
H 1.4393 -2.3632 0.3365
C 0.4677 -0.4636 0.4314
H -2.7972 2.3968 0.6156
C -1.7277 2.2302 0.6922
C -0.0070 -2.2675 -1.2618
H -0.8231 -2.6879 -0.6743
H -0.4414 -1.5347 -1.9415
H 1.2915 0.5307 2.2743
H 1.8758 -1.2594 -0.9534
H 0.5103 0.8006 -1.3967
H -1.4676 1.8545 1.6821
C 1.4504 0.4290 1.2014
H -1.1802 3.1636 0.5665
H 0.4305 -3.0692 -1.8541
O 1.0141 1.6071 0.4862
O -2.0529 0.7586 -1.1656
SMILES: CC[C@H]1CO[C@@H]1C(C)=O

48
C14H26N4O3Si
C -2.4115 -3.4935 -1.6447
H -0.4370 2.6807 -4.1619
H 3.5502 -0.8728 1.0210
H 1.5638 -2.3595 1.9356
O 1.1275 0.2082 -2.2171
H 1.1720 2.4757 0.1637
H -1.9946 -1.6985 0.3918
C -1.3857 2.6353 -1.6561
O -0.4096 -2.8652 2.2154
H -0.5809 -0.1972 2.0122
H 0.7731 3.4495 -3.1203
C 0.3229 -0.6255 1.5570
C 0.1621 0.7146 -1.6760
C 2.1962 0.6923 3.5695
O -1.6924 3.7944 -2.2461
H -1.3716 -4.0276 0.8901
C 0.2937 2.5074 -3.3766
H -3.3382 -3.0682 -1.2578
C -1.0480 -2.0830 -0.0069
H 4.0160 0.8169 0.8545
H -1.4177 -1.6404 -2.0687
H 0.7596 -1.7184 3.3776
H -1.2475 0.7473 -0.2166
C -0.0048 -0.9652 0.0963
N -0.3639 1.9349 -2.2014
H 1.0354 1.7893 -3.7013
C -2.9715 3.4436 -0.5919
C -0.6133 -3.2485 0.8721
C 0.6328 -1.9127 2.3148
H 2.6220 -0.2533 3.9074
C -1.2502 -2.5257 -1.4533
H 2.9328 0.0840 -0.3311
N -2.1407 2.3567 -0.6231
H 1.8713 3.0993 1.6534
H -3.7480 3.5701 0.1425
Si 1.7239 0.6415 1.7593
H 2.9428 1.4697 3.7405
N -0.4681 0.2249 -0.5986
H -2.2426 -4.4415 -1.1360
N -2.7759 4.3367 -1.5129
H 0.9008 -1.2925 -0.4201
H 0.3129 -3.6813 0.4643
C 3.1893 0.1151 0.7294
H 1.3355 0.9167 4.2021
H 0.1811 2.5965 1.6181
H -0.3227 -2.9775 -1.8168
C 1.1794 2.3585 1.2477
H -2.5610 -3.7119 -2.7010
SMILES: CC[C@H]1COC[C@@H]([Si](C)(C)C)[C@@H]1NC(=O)N(C)c1ncno1

28
C9H18O
H -1.6229 -0.0959 0.2234
H -1.0791 0.5264 2.6348
H 0.1175 3.5740 -0.1082
H -1.0726 -1.8078 -1.3857
H -1.8903 -1.6484 2.0950
H -0.6515 2.8031 2.1065
H 1.1676 -2.6221 -2.1580
C 0.6856 -1.7531 -2.6074
H 1.4685 -1.0672 -2.9274
H -0.1633 -2.0113 2.0892
C -0.6380 2.1040 1.2660
C 0.4048 2.5981 0.2814
H 1.0351 -1.4329 0.0390
C 1.2787 0.5698 -0.5567
H 1.9284 0.7344 0.3083
H 0.1622 -2.0876 -3.5018
C -0.2763 -1.0994 -1.6251
H -0.7594 -0.2354 -2.0877
C -0.7149 -0.4075 0.7508
H 1.9271 0.3738 -1.4115
H 0.6031 0.5718 2.1707
C 0.3742 -0.6324 -0.3197
H 1.3713 2.7098 0.7888
H -1.6224 2.1544 0.7943
H -1.1779 -2.5360 0.7477
C -0.4143 0.6836 1.7822
O 0.5677 1.7613 -0.8478
C -1.0087 -1.7275 1.4591
SMILES: CC[C@H]1COCCC[C@@H]1C

17
C5H10OS
H 2.1513 0.3075 1.9443
H 1.5518 -0.4977 -0.4491
C -1.2772 0.8275 -1.8411
C 1.1003 0.5676 2.0761
H -0.6664 -2.0506 -0.5800
H -1.0285 0.7358 -2.9006
H -0.8414 -0.0743 1.3877
C 0.5090 -0.2429 -0.2566
C -0.4120 -1.1266 -1.0945
S 0.2054 1.4267 -0.9328
O -1.6188 -0.4140 -1.2952
H 0.9725 1.6118 1.7929
H 0.3388 -1.3712 1.5401
C 0.2085 -0.3290 1.2335
H 0.0523 -1.3573 -2.0590
H -2.1069 1.5126 -1.6998
H 0.8615 0.4739 3.1341
SMILES: CC[C@H]1COCS1

31
C14H13F2NO
C -0.5079 1.7301 0.9411
H -2.6898 2.0752 1.0279
H -2.8558 -2.5384 1.0613
C -0.0194 0.3525 0.5890
F -2.9318 -2.4916 -0.9196
H -0.9106 3.6447 0.0745
H 0.5793 2.8990 -0.4794
C 1.2576 -0.1084 0.2219
N 2.3069 0.7626 0.2233
O -2.2597 0.0661 0.9418
C 0.2618 -2.3323 -0.1320
C 2.6803 -1.9366 -0.4942
C -1.0848 -0.5053 0.5802
H 4.3038 0.9944 -0.1129
H 0.3837 -3.3724 -0.4012
H -0.7047 1.2839 -1.8712
H 2.8198 -2.9738 -0.7698
H 4.7273 -1.3640 -0.7575
C 3.7281 -1.0551 -0.4883
F -1.8687 -4.0364 0.1979
C -1.1843 2.1835 -1.4862
H -2.2271 1.9385 -1.2801
C -2.2044 -2.7208 0.2088
H -1.9991 1.3736 2.5088
C -0.4666 2.6990 -0.2461
C 3.4833 0.2866 -0.1213
H 0.0746 2.1556 1.7582
C -0.9801 -1.8622 0.2158
C -1.9352 1.3985 1.4216
C 1.3935 -1.4799 -0.1365
H -1.1699 2.9334 -2.2756
SMILES: CC[C@H]1COc2c(C(F)F)cc3cccnc3c21